Effects of one substituent (computed, gas phase, 298.15 K, from a machine-learned potential, ±2 kJ/mol)

Bond dissociation enthalpy

substituent	molecule	product	bond dissociation enthalpy (kJ/mol)
ethyl	CCc1cccc(C)c1	CCc1[c]ccc(C)c1 + [H]	472
H	toluene, Cc1ccccc1	Cc1cc[c]cc1 + [H]	472
mercapto	Cc1cccc(S)c1	Cc1cc[c]c(S)c1 + [H]	473
oxiranyl	Cc1cccc(C2CO2)c1	Cc1cc[c]c(C2CO2)c1 + [H]	474
formyl	Cc1cccc(C=O)c1	Cc1cc[c]c(C=O)c1 + [H]	475
hydroxy	Cc1cccc(O)c1	Cc1cc[c]c(O)c1 + [H]	475
trifluoromethoxy	Cc1cccc(OC(F)(F)F)c1	Cc1cc[c]c(OC(F)(F)F)c1 + [H]	478
bromo	Cc1cccc(Br)c1	Cc1cc[c]c(Br)c1 + [H]	478

substituent,molecule,product,bond dissociation enthalpy (kJ/mol)
bromo,NC(CBr)CC=O,N[C](CBr)CC=O + [H],365
chloro,NC(CCl)CC=O,N[C](CCl)CC=O + [H],370
methylsulfonyl,CS(=O)(=O)CC(N)CC=O,CS(=O)(=O)C[C](N)CC=O + [H],370
mercapto,NC(CS)CC=O,N[C](CS)CC=O + [H],375
methylthio,CSCC(N)CC=O,CSC[C](N)CC=O + [H],376
isopropyl,CC(C)CC(N)CC=O,CC(C)C[C](N)CC=O + [H],378
formyl,NC(CC=O)CC=O,N[C](CC=O)CC=O + [H],383
ethynyl,C#CCC(N)CC=O,C#CC[C](N)CC=O + [H],384

Hydrolysis of the C(=O)-O bond with O

substituent,molecule,product,reaction enthalpy (kJ/mol)
chloro,O=CCC(=O)OCCl,O=CCC(=O)O + OCCl,2
trifluoromethyl,O=CCC(=O)OCC(F)(F)F,O=CCC(=O)O + OCC(F)(F)F,6
carboxy,O=CCC(=O)OCC(=O)O,O=C(O)CO + O=CCC(=O)O,7
cyano,N#CCOC(=O)CC=O,N#CCO + O=CCC(=O)O,9
acetamido,CC(=O)NCOC(=O)CC=O,CC(=O)NCO + O=CCC(=O)O,11
dimethylamino,CN(C)COC(=O)CC=O,CN(C)CO + O=CCC(=O)O,19
tert-butyl,CC(C)(C)COC(=O)CC=O,CC(C)(C)CO + O=CCC(=O)O,22
hydroxymethyl,O=CCC(=O)OCCO,O=CCC(=O)O + OCCO,23